**Enthalpies of isomers, computed (isolated molecules, 298.15 K)**

C7H8F2O2 (±0.2 kcal/mol):

isomer: enthalpy above the lowest of these (kcal/mol)
C=CO[C@@H](/C=C/C=O)C(F)F: 0.0
C=CO[C@@H](/C=C\C=O)C(F)F: 2.5

C4H4O3S (±0.4 kcal/mol):

O=C1C[C@@H](S)C(=O)O1: 0.0
O=C=C(S)CC(=O)O: 20.6

C11H18N6O2 (±0.3 kcal/mol):

Nc1nccnc1[C@@H](CO)NC(=O)N[C@@H]1CCCN1: 0.0
Nc1nccnc1[C@@H](CO)NC(=O)N[C@H]1CCCN1: 0.7

C6H8N2O4 (±0.2 kcal/mol):

CC(=O)N[C@@H]1NC(=O)[C@@H]1C(=O)O: 0.0
CC(=O)N[C@@H]1NC(=O)[C@H]1C(=O)O: 2.7

C5H6F2O (±0.18 kcal/mol):

O=C(/C=C/F)CCF: 0.0
O=C(/C=C\F)CCF: 0.8

C8H15NO3Si (±0.2 kcal/mol):

C[Si](C)(C)/C(O)=C/C(=O)CC(N)=O: 0.0
C[Si](C)(C)/C(O)=C\C(=O)CC(N)=O: 7.6

C9H8N2O3 (±0.6 kcal/mol):

N#Cc1ccc(N(CO)C(=O)O)cc1: 0.0
CC(=O)NC(=O)C(=O)c1ccncc1: 3.6
NC(=O)C(=O)CC(=O)c1ccncc1: 7.8

C13H14F2O2 (±0.3 kcal/mol):

C=CO[C@@H](/C=C/C(F)F)c1ccc(OC)cc1: 0.0
C=CO[C@@H](/C=C\C(F)F)c1ccc(OC)cc1: 2.2